Conformers (computed, gas phase, atoms numbered as in the SMILES, hydrogens last, ±0.1 kcal/mol)

**C[Si](C)(C)[C@@H](CO)CC(=O)O**

conformer: shape, energy above the lowest (kcal/mol)
1: C1-Si2-C5-C6 42°; Si2-C5-C6-O7 45°; C5-C6-O7-H24 64°; Si2-C5-C8-C9 -68°; C5-C8-C9-O10 -37°; hydrogen bond O7-H···O10 1.89 Å, 0.00
2: C1-Si2-C5-C6 173°; Si2-C5-C6-O7 174°; C5-C6-O7-H24 46°; Si2-C5-C8-C9 155°; C5-C8-C9-O10 -13°; hydrogen bond O7-H···O10 2.21 Å, 0.14
3: C1-Si2-C5-C6 60°; Si2-C5-C6-O7 74°; C5-C6-O7-H24 81°; Si2-C5-C8-C9 -174°; C5-C8-C9-O10 85°; hydrogen bond O7-H···O10 2.15 Å, 0.47
4: C1-Si2-C5-C6 39°; Si2-C5-C6-O7 56°; C5-C6-O7-H24 172°; Si2-C5-C8-C9 163°; C5-C8-C9-O10 -8°, 0.67
5: C1-Si2-C5-C6 -170°; Si2-C5-C6-O7 -174°; C5-C6-O7-H24 61°; Si2-C5-C8-C9 80°; C5-C8-C9-O10 25°, 1.21

**C[Si](C)(C)[C@@H](CO)CCC#N**

1: C1-Si2-C5-C6 179°; Si2-C5-C6-O7 -169°; C5-C6-O7-H24 58°; Si2-C5-C8-C9 173°; C5-C8-C9-C10 -51°, 0.00
2: C1-Si2-C5-C6 32°; Si2-C5-C6-O7 60°; C5-C6-O7-H24 177°; Si2-C5-C8-C9 61°; C5-C8-C9-C10 56°, 0.35
3: C1-Si2-C5-C6 55°; Si2-C5-C6-O7 -178°; C5-C6-O7-H24 -180°; Si2-C5-C8-C9 145°; C5-C8-C9-C10 -64°, 0.51
4: C1-Si2-C5-C6 -178°; Si2-C5-C6-O7 -164°; C5-C6-O7-H24 175°; Si2-C5-C8-C9 168°; C5-C8-C9-C10 -176°, 1.16
5: C1-Si2-C5-C6 -89°; Si2-C5-C6-O7 59°; C5-C6-O7-H24 175°; Si2-C5-C8-C9 62°; C5-C8-C9-C10 174°, 1.30